# Isomers, calculated (gas phase, 298.15 K)

## C6H15NOSi (±0.8 kJ/mol)

isomer	relative enthalpy (kJ/mol)
C[Si](C)(C)/C=N\CCO	12.4
C[Si](C)(C)/C=N/CCO	0.0

## C17H24N4OS (±1.4 kJ/mol)

isomer	relative enthalpy (kJ/mol)
O=C(N[C@H]1C[C@]23CCCC[C@@H]2CNC[C@H]3CS1)c1ccncn1	51.4
O=C(N[C@H]1C[C@]23CCCC[C@H]2CNC[C@H]3CS1)c1ccncn1	21.0
O=C(N[C@H]1C[C@]23CCCC[C@@H]2CNC[C@@H]3CS1)c1ccncn1	1.5
O=C(N[C@H]1C[C@@]23CCCC[C@H]2CNC[C@H]3CS1)c1ccncn1	0.0

## C15H24N2O4 (±1.3 kJ/mol)

isomer	relative enthalpy (kJ/mol)
CCO[C@H]1[C@H](CCc2ncc(CCO)o2)CCCN1C=O	16.0
CCO[C@H]1[C@@H](CCc2ncc(CCO)o2)CCCN1C=O	0.0

## C13H17N5O3 (±1.3 kJ/mol)

isomer	relative enthalpy (kJ/mol)
CNc1[nH]cnc1O[C@H]1CC[C@@H](CC(=O)n2cccn2)O1	1.1
CNc1[nH]cnc1O[C@H]1CC[C@H](CC(=O)n2cccn2)O1	0.0

## C7H17NO2Si (±0.9 kJ/mol)

isomer	relative enthalpy (kJ/mol)
CO[C@H]1OCN[C@@H]1[Si](C)(C)C	4.3
CO[C@H]1OCN[C@H]1[Si](C)(C)C	0.0

## C20H26O2 (±1.3 kJ/mol)

isomer	relative enthalpy (kJ/mol)
CC(C)[C@H]1CCc2c(C=O)cccc2[C@@H]1CC(=O)C1CCC1	4.7
CC(C)[C@H]1CCc2c(C=O)cccc2[C@H]1CC(=O)C1CCC1	0.0

## C13H12N2O (±1.1 kJ/mol)

isomer	relative enthalpy (kJ/mol)
N#Cc1ccc(/C=C\[C@H]2C[C@H]2C(N)=O)cc1	11.7
N#Cc1ccc(/C=C\[C@H]2C[C@@H]2C(N)=O)cc1	6.2
N#Cc1ccc(/C=C/[C@H]2C[C@H]2C(N)=O)cc1	1.2
N#Cc1ccc(/C=C/[C@H]2C[C@@H]2C(N)=O)cc1	0.0

## C8H14N2O4 (±3 kJ/mol)

isomer	relative enthalpy (kJ/mol)
CC(=O)O[C@H]1CCCN(C)[C@H]1[N+](=O)[O-]	317.8
COC(=O)[C@H]1CN(NC(C)=O)CCO1	187.6
CO/C(COC(C)=O)=N/CNC(C)=O	91.5
COC(=O)[C@H](N)C(=O)NCCC(C)=O	34.2
CC(=O)NCC(=O)N(C)COC(C)=O	0.0